**Computed isomers (isolated molecules, 298.15 K, machine-learned potential, ±1.2 kJ/mol)**

**C13H23NO3S2**

| isomer | relative enthalpy (kJ/mol) |
| --- | --- |
| CC[C@@]1(N)C[C@H](CO)S[C@@H](C(=O)OC2CCCC2)S1 | 7.9 |
| CC[C@@]1(N)C[C@@H](CO)S[C@@H](C(=O)OC2CCCC2)S1 | 1.7 |
| CC[C@@]1(N)C[C@H](CO)S[C@H](C(=O)OC2CCCC2)S1 | 0.2 |
| CC[C@@]1(N)C[C@@H](CO)S[C@H](C(=O)OC2CCCC2)S1 | 0.0 |

**C10H9N3O4**

| isomer | relative enthalpy (kJ/mol) |
| --- | --- |
| C#CN1c2ocnc2CC[C@@H]1/C=N/OC(=O)O | 4.1 |
| C#CN1c2ocnc2CC[C@@H]1/C=N\OC(=O)O | 0.0 |

**C3H6F2N2O**

| isomer | relative enthalpy (kJ/mol) |
| --- | --- |
| NC/C(=N/O)C(F)F | 11.2 |
| NC/C(=N\O)C(F)F | 0.0 |

**C7H6**

| isomer | relative enthalpy (kJ/mol) |
| --- | --- |
| C#C/C=C\CC#C | 1.2 |
| C#C/C=C/CC#C | 0.0 |

**C18H32N2OS**

| isomer | relative enthalpy (kJ/mol) |
| --- | --- |
| C(C[C@@H]1CS[C@@H]2CNCC[C@H]2C1)CN1CC[C@@H]2CCOC[C@H]21 | 35.3 |
| C(C[C@@H]1CS[C@@H]2CNCC[C@H]2C1)CN1CC[C@H]2CCOC[C@H]21 | 21.0 |
| C(C[C@@H]1CS[C@H]2CNCC[C@@H]2C1)CN1CC[C@@H]2CCOC[C@H]21 | 2.9 |
| C(C[C@@H]1CS[C@H]2CNCC[C@@H]2C1)CN1CC[C@H]2CCOC[C@H]21 | 0.0 |

**C11H16N4O3S2**

| isomer | relative enthalpy (kJ/mol) |
| --- | --- |
| CC(=O)N[C@@H]1CCC[C@@H]1NS(=O)(=O)c1nccnc1S | 7.3 |
| CC(=O)N[C@@H]1CCC[C@H]1NS(=O)(=O)c1nccnc1S | 0.0 |